**Conformers, computed (isolated molecules, atoms numbered as in the SMILES, hydrogens last, ±0.4 kJ/mol)**

**O=Cc1cccnc1C(F)(F)F**

conformer,shape,ΔE (kJ/mol)
1,O1-C2-C3-C4 0°; N7-C8-C9-F10 -120°,0.00
2,O1-C2-C3-C4 179°; N7-C8-C9-F10 -119°,15.58

**CCCO[C@H](C(=O)O[C@H]1CC[C@H]1Br)N(CN)c1cncc(Cl)n1**

conformer,shape,ΔE (kJ/mol)
1,C1-C2-C3-O4 -62°; C2-C3-O4-C5 178°; C3-O4-C5-C6 -169°; O4-C5-C6-O7 5°; C5-C6-O8-C9 -179°,0.00
2,C1-C2-C3-O4 54°; C2-C3-O4-C5 67°; C3-O4-C5-C6 -167°; O4-C5-C6-O7 -110°; C5-C6-O8-C9 -177°; hydrogen bond N16-H···O7 2.23 Å,1.46
3,C1-C2-C3-O4 -179°; C2-C3-O4-C5 -179°; C3-O4-C5-C6 -166°; O4-C5-C6-O7 -140°; C5-C6-O8-C9 174°,7.71
4,C1-C2-C3-O4 179°; C2-C3-O4-C5 180°; C3-O4-C5-C6 -77°; O4-C5-C6-O7 14°; C5-C6-O8-C9 178°,11.54
5,C1-C2-C3-O4 -62°; C2-C3-O4-C5 -175°; C3-O4-C5-C6 -83°; O4-C5-C6-O7 -169°; C5-C6-O8-C9 176°,13.59